Computed tautomers (isolated molecules, 298.15 K, ±2 kJ/mol):

tautomer A: tautomer B; ΔH (A to B) (kJ/mol); ΔG (A to B) (kJ/mol); B at equilibrium (%)
CC(=O)C1C=CC(=CC(=O)O)C=C1: CC(=O)c1ccc(CC(=O)O)cc1; -111; -111; >99
C=C(O)c1ccc(C=C(O)O)cc1: CC(=O)c1ccc(CC(=O)O)cc1; -138; -141; >99
CC(=O)c1ccc(C=C(O)O)cc1: CC(=O)c1ccc(CC(=O)O)cc1; -86; -87; >99
CC(O)=c1ccc(=CC(=O)O)cc1: CC(=O)c1ccc(CC(=O)O)cc1; -101; -101; >99